Isomers, calculated (gas phase, 298.15 K, machine-learned potential, ±0.2 kcal/mol)

C8H14O2:

| isomer | ΔH relative to the lowest isomer listed (kcal/mol) |
| --- | --- |
| C=C[C@H](OC)OC/C=C\C | 1.8 |
| C=C[C@H](OC)OC/C=C/C | 0.0 |

C6H11NOS:

| isomer | ΔH relative to the lowest isomer listed (kcal/mol) |
| --- | --- |
| N[C@H]1CCC(=O)[C@@H](S)C1 | 0.6 |
| N[C@H]1CCC(=O)[C@H](S)C1 | 0.0 |

C10H10FNO:

| isomer | ΔH relative to the lowest isomer listed (kcal/mol) |
| --- | --- |
| C/N=C(/CC=O)c1ccc(F)cc1 | 0.8 |
| C/N=C(\CC=O)c1ccc(F)cc1 | 0.0 |

C6H6F4O:

| isomer | ΔH relative to the lowest isomer listed (kcal/mol) |
| --- | --- |
| C=CO[C@H](F)/C=C\C(F)(F)F | 3.2 |
| C=CO[C@H](F)/C=C/C(F)(F)F | 0.0 |